## Geometry of O=COCCc1c(C#Cc2nnsn2)[nH]c2ccc(F)cc12, C14H9FN4O2S, calculated (gas phase, Å, at the energy minimum)

31
O=COCCc1c(C#Cc2nnsn2)[nH]c2ccc(F)cc12 C14H9FN4O2S
C 1.66 -0.44 -1.58
H -1.39 -1.72 4.01
H 4.56 0.67 -2.64
C 1.89 -1.30 3.25
C 0.13 0.16 0.27
H 2.75 -0.42 1.50
N -5.09 1.52 -2.41
H 2.10 -1.16 -0.91
N -4.19 2.33 -4.54
C 1.01 0.70 -0.81
H 0.88 -2.15 4.93
H 1.79 1.31 -0.37
C 0.57 -0.44 1.49
O 4.11 0.15 -0.73
H -2.64 -0.59 1.72
C 0.75 -1.68 3.97
C -0.51 -1.44 3.46
C -1.25 0.13 0.29
H 0.94 -0.93 -2.23
F 3.09 -1.57 3.80
C -0.58 -0.82 2.21
C 3.86 0.31 -1.90
O 2.68 0.06 -2.47
C -3.78 1.48 -2.55
S -5.66 2.12 -3.80
C -2.91 1.01 -1.53
C -2.15 0.60 -0.68
C 1.85 -0.69 2.02
N -3.25 1.94 -3.74
H 0.43 1.33 -1.49
N -1.68 -0.46 1.46

Rotational constants (GHz): 0.414, 0.112, 0.089